Vibrations, calculated (isolated molecules, harmonic):

NCc1cccc(COc2nnccc2C(=O)c2c[nH]nn2)c1, C15H14N6O2:

Frequencies (harmonic, cm-1): 24, 43, 46, 72, 85, 108, 121, 136, 142, 158, 187, 192, 208, 230, 258, 295, 310, 336, 338, 372, 385, 440, 446, 506, 515, 561, 564, 598, 608, 653, 654, 706, 711, 717, 758, 761, 801, 806, 833, 854, 869, 881, 905, 916, 930, 940, 947, 985, 994, 1006, 1015, 1018, 1032, 1053, 1058, 1066, 1069, 1083, 1118, 1136, 1156, 1170, 1187, 1197, 1214, 1250, 1266, 1272, 1279, 1285, 1308, 1328, 1335, 1347, 1384, 1395, 1417, 1424, 1467, 1486, 1507, 1524, 1527, 1547, 1595, 1599, 1634, 1640, 1648, 1661, 1727, 3024, 3052, 3081, 3098, 3164, 3173, 3198, 3200, 3202, 3212, 3231, 3289, 3484, 3567
Zero-point energy: 749.5 kJ/mol
Entropy at 298.15 K (vibrations below 60 cm^-1 counted as 60): 590.1 J/(mol K)
Rotational constants (GHz): 0.462, 0.202, 0.153

NCc1cccc(NC(=O)Nc2cccs2)c1, C12H13N3OS:

Frequencies (harmonic, cm-1): 16, 21, 44, 53, 58, 78, 124, 168, 227, 243, 246, 272, 353, 355, 390, 418, 437, 453, 471, 536, 540, 546, 586, 607, 643, 689, 707, 715, 747, 758, 796, 803, 817, 856, 864, 872, 899, 920, 923, 929, 999, 1001, 1015, 1050, 1061, 1072, 1102, 1116, 1178, 1186, 1189, 1204, 1260, 1270, 1293, 1318, 1344, 1352, 1396, 1426, 1435, 1463, 1482, 1514, 1531, 1589, 1591, 1644, 1655, 1664, 1774, 2997, 3053, 3173, 3174, 3196, 3218, 3230, 3254, 3255, 3502, 3591, 3609, 3626
Zero-point energy: 623.4 kJ/mol
Entropy at 298.15 K (vibrations below 60 cm^-1 counted as 60): 537.6 J/(mol K)
Rotational constants (GHz): 0.656, 0.237, 0.187